# Enthalpies of isomers (calculated, isolated molecules, 298.15 K)

## C9H12N2O (±2 kJ/mol)

isomer: ΔH relative to the lowest isomer listed (kJ/mol)
C/N=N/Cc1ccc(OC)cc1: 233.7
CC(=O)N[C@@H]1CCC=C[C@@H]1C#N: 55.1
C=Cc1nc(CC)cc(CO)n1: 96.1
CN(/C=C/c1ccncc1)CO: 145.4
Nc1ccc([C@@H]2N[C@H]2CO)cc1: 157.1
C=C[C@@](N)(O)Cc1ccncc1: 112.4
CN(C)[C@@H](C#N)Cc1ccco1: 192.3
CC(=O)N[C@@H](N)c1ccccc1: 0.0
COc1ccc(CC(=N)N)cc1: 84.4
N#CC[C@@H](CN)Cc1ccco1: 133.2
CCc1ccc(/C(C)=N/O)cn1: 186.1
CC(=N)OCc1ccc(N)cc1: 63.1

## C12H8FNO (±3 kJ/mol)

CC#Cc1cc(-c2ccc(F)cc2)on1: 246.5
C#CCc1cc(-c2ccc(F)cc2)on1: 262.3
CC#Cc1cc(-c2ccc(F)cc2)no1: 246.5
C=C/C=C(\C#N)C(=O)c1ccc(F)cc1: 94.8
O=Cc1cccnc1-c1ccc(F)cc1: 0.0
N#Cc1ccc(-c2ccc(CF)o2)cc1: 41.1

## C6H7ClO2 (±1.7 kJ/mol)

O=C(O)CC1=C[C@@H](Cl)C1: 6.8
O=C(O)/C=C(/Cl)C1CC1: 0.0
CC#C[C@@H](CCl)C(=O)O: 33.5

## C16H21N3O2S (±4 kJ/mol)

O=C(CN1CNc2ccccc21)[C@@H]1OCN[C@@H]2CCSC[C@H]21: 45.0
CC(C)(COC(=O)[C@@H]1CCCSC1)c1nncc2[nH]ccc12: 0.0

## C9H11BO4S (±3 kJ/mol)

O=C(COc1ccccc1)SCB(O)O: 0.0
OB(O)COC(=S)COc1ccccc1: 75.4

## C13H24FN3O2 (±1.2 kJ/mol)

NNC[C@@]1(OC(=O)[C@H]2CCCCN2)CCCC[C@H]1F: 21.4
NNC[C@@]1(OC(=O)[C@H]2CCCCN2)CCCC[C@@H]1F: 10.1
NNC[C@@]1(OC(=O)[C@@H]2CCCCN2)CCCC[C@@H]1F: 6.3
NNC[C@@]1(OC(=O)[C@@H]2CCCCN2)CCCC[C@H]1F: 0.0

## C12H20N2O3 (±3 kJ/mol)

C=C[C@@H]1CC[C@@]2(CCO)CCN[C@H]([N+](=O)[O-])[C@@H]12: 280.9
NC(=O)[C@@]12CCCCN[C@@H]1[C@H]1CC[C@@H](O)O[C@H]12: 0.0
O=C(O[C@@H]1CNOC1)[C@@H]1C[C@@H]2CCCN[C@@H]2C1: 126.5
ONc1cc(OCCCC2CCCCC2)on1: 281.7
O=C(C[C@@H]1CCCCCN1)[C@H]1C[C@H]([N+](=O)[O-])C1: 317.2

## C14H23ClN6 (±1.3 kJ/mol)

NNc1cccc(N)c1[C@@H](Cl)N[C@@]12CC[C@@H](NN)C[C@H]1C2: 121.6
NNc1cccc(N)c1[C@@H](Cl)N[C@@]12CC[C@@H](NN)C[C@@H]1C2: 4.3
NNc1cccc(N)c1[C@@H](Cl)N[C@@]12CC[C@H](NN)C[C@@H]1C2: 0.0